Calculated reaction enthalpies from bond strengths (gas phase, 298.15 K, bond dissociation enthalpies in kJ/mol, machine-learned potential, ±2 kJ/mol)

CC(CC=O)C[N+](=O)[O-] + F → CF + O=CCCC[N+](=O)[O-]
Broken: C-C in CC(CC=O)C[N+](=O)[O-] 375, F-H in F 570
Formed: C-F in CF 461, C-H in O=CCCC[N+](=O)[O-] 420
ΔH = 945 - 881 = 64 kJ/mol